Computed tautomers (gas phase, 298.15 K, ±1.7 kJ/mol)

tautomer A: tautomer B, ΔH (A to B) (kJ/mol), ΔG (A to B) (kJ/mol)
COC(=O)NCC(C)C: COC(O)=NCC(C)C, 81, 82
COC(=O)NCC1CC1: COC(O)=NCC1CC1, 82, 84